# Proton affinities of CC(C)(C)CC#CCCN, calculated (gas phase, 298.15 K, from a machine-learned potential, ±0.5 kcal/mol)

ion formed,atom,proton affinity (kcal/mol)
CC(C)(C)CC#CCC[NH3+],N,223.6